Calculated positions (Å) and forces (eV/Å, ±0.009), distorted molecules. Atoms in the order of the SMILES, hydrogens last

# C#C/C=C\OCC(=C)C(=C)C

Energy above the relaxed shape: 0.338 eV

atom	x (Å)	y (Å)	z (Å)	Fx (eV/Å)	Fy (eV/Å)	Fz (eV/Å)
C1	-0.898	-2.981	-3.784	-0.184	-0.457	0.026
C2	-0.413	-1.902	-3.555	0.557	0.635	-0.250
C3	0.224	-0.629	-3.356	-1.460	-0.836	1.481
C4	-0.081	0.111	-2.266	1.252	0.838	-1.018
O5	-0.982	-0.227	-1.357	-0.855	-0.483	0.439
C6	-1.024	0.564	-0.176	1.681	0.716	-0.812
C7	0.046	0.157	0.814	-1.483	1.645	1.185
C8	0.784	-0.901	0.603	2.024	-1.185	0.857
C9	0.129	0.955	2.092	0.921	-1.648	-1.861
C10	-0.648	1.991	2.308	-2.023	0.378	-1.600
C11	1.186	0.548	3.056	-0.461	0.488	-0.116
H12	-1.313	-3.951	-3.936	0.028	0.190	0.002
H13	0.966	-0.293	-4.024	0.578	0.348	-0.621
H14	0.436	1.071	-2.128	-0.249	-0.337	0.113
H15	-0.873	1.618	-0.473	-0.077	-0.272	0.194
H16	-1.996	0.482	0.231	-1.021	-0.279	0.397
H17	0.692	-1.457	-0.292	-0.064	-0.528	-0.653
H18	1.576	-1.222	1.319	-0.849	0.308	-0.671
H19	-1.474	2.298	1.627	0.905	-0.295	0.507
H20	-0.596	2.512	3.200	0.176	1.032	1.592
H21	1.092	1.201	3.885	0.285	0.643	0.938
H22	2.174	0.598	2.652	0.613	0.209	-0.359
H23	1.058	-0.436	3.426	-0.296	-1.108	0.231

# C[Si](C)(C)[C@H]1C=C1CO

Energy above the relaxed shape: 2.237 eV

atom	x (Å)	y (Å)	z (Å)	Fx (eV/Å)	Fy (eV/Å)	Fz (eV/Å)
C1	-0.745	-0.170	2.126	5.846	6.355	-2.501
Si2	-0.339	-0.875	0.508	-0.293	-0.105	-2.378
C3	-0.166	-2.780	0.614	1.367	1.776	1.568
C4	-1.692	-0.390	-0.747	-1.943	-1.651	1.224
C5	1.192	-0.161	-0.293	2.327	1.133	1.090
C6	1.471	-0.088	-1.807	-0.908	2.264	1.558
C7	1.220	1.084	-1.191	-0.237	-1.554	-2.228
C8	0.934	2.588	-1.214	1.804	-0.072	2.383
O9	-0.153	2.853	-0.291	-0.878	1.614	-5.232
H10	0.165	-0.291	2.752	0.098	0.292	-0.420
H11	-0.887	1.046	2.097	-0.061	-3.118	0.087
H12	-1.346	-0.627	2.693	-5.643	-3.211	3.921
H13	-1.032	-3.079	1.181	-0.484	-0.766	-0.380
H14	-0.002	-3.160	-0.380	-0.302	-0.572	-0.094
H15	0.721	-3.011	1.291	-0.899	0.213	-1.003
H16	-1.564	-0.924	-1.718	-0.335	0.403	0.701
H17	-1.998	0.636	-0.903	0.844	0.464	-0.137
H18	-2.678	-0.740	-0.209	1.519	-0.073	-1.191
H19	2.166	-0.108	0.304	-1.205	-0.814	-0.290
H20	1.620	-0.737	-2.658	0.078	0.374	0.101
H21	0.664	2.951	-2.231	0.282	-0.143	1.036
H22	1.930	3.150	-0.718	-2.341	-1.268	-1.809
H23	0.077	2.565	0.520	1.358	-1.540	3.990

# N#Cc1ccc(C[C@H](O)C(F)(F)F)cc1

Energy above the relaxed shape: 1.543 eV

atom	x (Å)	y (Å)	z (Å)	Fx (eV/Å)	Fy (eV/Å)	Fz (eV/Å)
N1	2.988	-2.840	3.868	4.757	-4.977	7.650
C2	2.479	-2.321	3.061	-5.527	6.058	-9.072
C3	1.826	-1.557	1.959	1.232	2.015	-0.444
C4	2.237	-0.160	1.636	-4.291	-4.704	-0.701
C5	1.450	0.450	0.619	4.273	1.867	2.434
C6	0.624	-0.200	-0.169	-4.025	-1.883	-3.123
C7	-0.116	0.586	-1.324	-0.365	-0.999	2.000
C8	-1.516	1.037	-0.816	0.068	1.605	-2.436
O9	-2.345	-0.060	-0.682	-0.494	-0.414	0.775
C10	-2.170	1.971	-1.945	1.657	0.814	4.317
F11	-3.395	2.375	-1.555	-0.028	-0.326	-0.295
F12	-1.396	3.075	-1.964	-0.086	0.438	-0.397
F13	-2.208	1.478	-3.105	-0.428	-1.163	-2.489
C14	0.239	-1.577	0.087	1.174	3.403	-0.851
C15	0.855	-2.176	1.129	0.759	-1.203	1.296
H16	2.865	0.318	2.280	1.750	1.393	1.276
H17	1.747	1.480	0.416	-0.419	-0.087	-0.140
H18	-0.262	-0.026	-2.197	-0.131	-0.549	-0.197
H19	0.465	1.420	-1.658	0.294	0.638	0.168
H20	-1.435	1.729	0.044	-0.072	-0.669	-0.029
H21	-3.197	0.254	-0.347	0.296	-0.258	-0.090
H22	-0.457	-2.007	-0.593	-0.353	-0.599	-0.016
H23	0.622	-3.207	1.301	-0.042	-0.397	0.366

# Fc1ccc([C@H]2C[C@@H]2/C=C\C2CCC2)cc1

Energy above the relaxed shape: 9.214 eV

atom	x (Å)	y (Å)	z (Å)	Fx (eV/Å)	Fy (eV/Å)	Fz (eV/Å)
F1	-5.389	1.071	-1.511	2.560	0.348	0.659
C2	-3.965	1.270	-1.210	-4.431	-1.638	-1.783
C3	-3.149	0.190	-1.486	-3.211	-0.481	-1.693
C4	-1.855	0.494	-1.367	3.423	-0.616	1.116
C5	-1.354	1.653	-0.865	-1.573	3.992	2.124
C6	0.148	1.935	-0.722	-7.301	-0.898	7.258
C7	0.562	2.494	0.704	5.293	9.315	-4.253
C8	0.789	1.273	0.379	4.866	-14.032	-2.833
C9	2.262	0.657	-0.103	-4.968	5.655	1.471
C10	2.644	-0.432	0.384	2.418	-6.720	0.866
C11	1.911	-1.626	0.953	-0.698	-0.448	2.754
C12	2.651	-3.161	1.170	-4.116	4.461	1.729
C13	1.168	-3.695	0.919	-0.073	15.190	9.954
C14	0.803	-2.384	0.184	-1.679	-0.004	8.600
C15	-2.418	2.745	-0.379	7.312	1.348	-2.529
C16	-3.666	2.567	-0.821	-2.860	-0.093	1.620
H17	-3.414	-0.783	-2.053	-0.197	1.910	1.514
H18	-1.182	-0.327	-1.472	0.774	-0.267	-0.624
H19	0.532	2.168	-1.539	4.134	2.196	-6.511
H20	1.352	3.386	0.661	-1.120	-2.361	0.000
H21	-0.077	2.776	1.326	-5.855	1.907	4.896
H22	0.229	0.338	0.812	0.868	2.164	-0.457
H23	2.916	1.360	-0.522	0.787	0.866	-0.733
H24	3.656	-0.768	0.180	0.398	0.334	-0.216
H25	1.474	-1.342	2.001	0.783	-0.581	-1.630
H26	3.110	-3.080	2.118	0.304	-0.854	1.093
H27	3.351	-3.198	0.444	1.955	-0.934	-2.704
H28	1.265	-4.415	0.501	0.827	-15.645	-9.228
H29	0.649	-3.819	1.925	0.575	0.210	-1.504
H30	-0.202	-2.010	0.336	-0.282	0.035	-0.037
H31	1.028	-2.348	-0.716	1.916	-0.278	-8.465
H32	-1.845	3.875	-0.267	-2.074	-3.333	0.308
H33	-4.536	3.243	-0.558	1.243	-0.746	-0.761

# CC#CC[C@](O)(C#N)P(C)C

Energy above the relaxed shape: 3.806 eV

atom	x (Å)	y (Å)	z (Å)	Fx (eV/Å)	Fy (eV/Å)	Fz (eV/Å)
C1	1.425	3.947	0.753	0.586	7.825	-0.535
C2	1.047	2.725	1.085	-2.898	-9.504	-0.382
C3	0.738	1.512	1.092	0.129	3.418	0.811
C4	0.182	0.123	1.301	5.757	3.048	0.169
C5	-0.460	-0.220	0.089	-2.308	-4.138	-5.563
O6	0.409	-0.017	-1.223	-2.575	-1.494	2.884
C7	-1.822	0.326	-0.089	-4.164	5.939	1.386
N8	-2.780	1.105	0.062	5.006	-4.747	-1.131
P9	-0.900	-2.094	0.092	-2.262	0.388	0.863
C10	0.644	-2.737	-0.281	4.697	-3.698	-1.248
C11	-1.727	-2.363	-1.534	0.109	4.224	-0.824
H12	0.601	4.737	0.428	1.308	-1.979	0.356
H13	2.283	4.084	0.087	-0.214	-0.364	0.039
H14	1.712	4.356	1.723	0.529	0.762	0.016
H15	1.195	-0.373	1.423	-1.559	-0.583	0.057
H16	-0.346	0.180	2.183	-1.503	-0.610	1.640
H17	0.700	0.808	-0.920	1.374	2.456	-0.237
H18	1.388	-2.627	0.637	-1.446	-0.396	-1.950
H19	0.538	-4.006	-0.533	0.257	3.661	0.976
H20	1.159	-2.309	-1.240	-0.952	-0.655	1.812
H21	-1.078	-1.778	-2.311	-0.962	-1.766	0.929
H22	-2.691	-1.763	-1.575	0.895	-0.884	0.314
H23	-1.958	-3.384	-1.698	0.197	-0.902	-0.382

# COc1ccc(/C=C/[C@H](O)OC(F)(F)F)cc1

Energy above the relaxed shape: 0.386 eV

atom	x (Å)	y (Å)	z (Å)	Fx (eV/Å)	Fy (eV/Å)	Fz (eV/Å)
C1	1.587	3.121	4.125	-2.548	1.384	-0.093
O2	2.185	2.059	3.467	0.582	-0.444	0.185
C3	1.529	1.486	2.449	-1.480	-0.373	-1.616
C4	0.240	1.894	1.971	1.679	0.553	1.674
C5	-0.365	1.261	0.917	0.325	-0.733	-0.458
C6	0.277	0.193	0.290	-0.145	-0.401	-0.471
C7	-0.448	-0.471	-0.831	1.679	-1.000	0.293
C8	-0.031	-1.589	-1.485	-0.948	1.006	1.035
C9	-0.755	-2.255	-2.597	0.054	1.333	-0.372
O10	0.105	-2.433	-3.658	0.111	-0.596	-0.767
O11	-1.860	-1.369	-2.979	0.459	-0.623	0.069
C12	-2.959	-2.005	-3.417	0.418	0.664	0.243
F13	-2.726	-2.801	-4.447	-0.084	-0.161	-0.295
F14	-3.480	-2.756	-2.450	-0.482	-0.219	0.109
F15	-3.836	-1.073	-3.774	-0.045	-0.334	0.034
C16	1.563	-0.204	0.765	-1.788	-0.647	-1.700
C17	2.178	0.406	1.786	0.137	1.781	2.040
H18	1.377	3.988	3.408	0.292	-1.069	0.909
H19	2.243	3.460	4.904	0.410	0.009	0.164
H20	0.577	2.847	4.626	1.525	0.214	-0.880
H21	-0.257	2.726	2.449	-0.006	-0.054	0.016
H22	-1.346	1.584	0.601	-0.005	-0.026	-0.114
H23	-1.360	-0.006	-1.116	-0.589	0.225	-0.246
H24	0.852	-2.121	-1.199	0.452	-0.081	0.162
H25	-1.122	-3.242	-2.354	-0.275	-0.113	0.118
H26	0.585	-1.626	-3.862	-0.155	0.128	0.259
H27	2.032	-1.045	0.296	0.258	-0.266	-0.233
H28	3.142	0.114	2.163	0.169	-0.160	-0.063